## Calculated acidities of CC(=O)C=C(O)c1cccs1 (isolated molecules, 298.15 K, from a machine-learned potential, ±0.5 kcal/mol)

ion formed	atom	deprotonation enthalpy (kcal/mol)
CC(=O)C=C([O-])c1cccs1	O	338.3